Geometry and vibrations (computed, isolated molecules, Å, at the energy minimum)

C#CN1CC[C@@H](NC[C@H]2C[C@H](P(C)C)CNCN2)C1, C14H27N4P

Harmonic vibrations (cm^-1): 22, 24, 37, 58, 61, 70, 104, 109, 126, 149, 164, 187, 191, 197, 212, 231, 240, 252, 276, 282, 321, 364, 375, 387, 401, 438, 465, 498, 502, 517, 542, 565, 607, 638, 662, 687, 706, 726, 745, 786, 818, 826, 849, 862, 873, 875, 884, 906, 918, 940, 960, 964, 967, 976, 1006, 1050, 1079, 1082, 1099, 1104, 1127, 1141, 1152, 1167, 1178, 1184, 1192, 1196, 1208, 1227, 1228, 1262, 1271, 1275, 1292, 1298, 1309, 1315, 1330, 1336, 1350, 1357, 1365, 1373, 1382, 1389, 1394, 1402, 1416, 1422, 1466, 1468, 1476, 1479, 1482, 1486, 1490, 1496, 1499, 1502, 1512, 1518, 1525, 1539, 2185, 2918, 2940, 2982, 3001, 3002, 3020, 3022, 3037, 3042, 3043, 3049, 3053, 3060, 3063, 3080, 3082, 3098, 3104, 3108, 3110, 3118, 3128, 3131, 3475, 3495, 3510, 3519
Zero-point energy: 1069.5 kJ/mol
Entropy at 298.15 K (vibrations below 60 cm^-1 counted as 60): 637.1 J/(mol K)
Rotational constants (GHz): 0.704, 0.115, 0.102

46
C14H27N4P
H -5.0694 3.8138 -0.4158
C 2.6186 -1.5537 0.5341
H 1.9138 0.7710 -1.1725
C -2.5108 1.7831 -0.8765
C -0.7391 0.2164 -0.3485
C 3.2209 -0.5638 1.5469
H -8.1860 0.8999 0.1387
N -1.2956 1.5388 -0.1290
C 0.6352 0.1150 0.2966
N -4.8326 1.7557 -0.8770
H -1.4014 -0.5330 0.0913
H 4.9133 -3.1935 -0.2389
H 0.5170 0.4142 1.3406
H -2.4008 1.5329 -1.9433
C -4.4783 3.1733 -1.0710
C 2.2235 -4.2219 -0.3116
N 1.5205 1.1100 -0.3025
H 2.6238 -3.8389 -1.2529
H -3.7488 -0.0275 -0.6618
P 2.8722 -3.2910 1.1349
H 2.5128 -0.3817 2.3585
H -2.8324 3.5306 0.2958
H 4.2755 0.5700 0.2307
H -3.6774 1.0333 0.7658
H 5.2608 -2.8976 1.4781
H 0.8978 -1.7478 -0.7442
H -0.5815 2.2047 -0.4046
H 2.0548 1.9624 1.4820
C -2.9863 3.2273 -0.7401
C -7.1963 1.1606 -0.1365
H -0.6447 -0.0256 -1.4212
C -6.0728 1.4438 -0.4819
H -4.6825 3.4595 -2.1027
H 3.0298 2.4709 0.1066
C 4.6665 -3.4883 0.7830
H 4.1041 -1.0075 2.0095
N 3.6318 0.7217 0.9967
C 1.1263 -1.3355 0.2429
H 3.1860 -1.4475 -0.3993
H -2.4407 3.9137 -1.3851
H 4.9402 -4.5338 0.9218
C 2.5636 1.6097 0.5835
H 2.5092 -5.2684 -0.2092
H 0.5258 -1.9086 0.9582
H 1.1366 -4.1749 -0.3402
C -3.7028 1.0083 -0.3298

CC(C)CNCC(F)(F)F, C6H12F3N

Harmonic vibrations (cm^-1): 33, 42, 89, 120, 197, 224, 236, 253, 270, 356, 386, 400, 440, 501, 538, 560, 671, 750, 840, 841, 912, 928, 932, 977, 996, 1061, 1135, 1173, 1190, 1203, 1210, 1220, 1290, 1299, 1329, 1355, 1378, 1406, 1410, 1418, 1428, 1473, 1493, 1498, 1509, 1513, 1521, 1531, 2980, 3025, 3029, 3040, 3060, 3067, 3099, 3104, 3110, 3114, 3122, 3554
Zero-point energy: 483.5 kJ/mol
Entropy at 298.15 K (vibrations below 60 cm^-1 counted as 60): 435.4 J/(mol K)
Rotational constants (GHz): 2.778, 0.582, 0.561

22
C6H12F3N
F 0.1912 -2.4725 -1.6730
H 2.7569 -1.6416 0.1581
C -2.3008 1.1068 0.9366
C -0.3198 -0.2462 0.2716
H 1.2486 -2.3872 0.6835
H 1.5427 0.3281 -0.3577
F 2.1767 -3.3056 -1.6051
C 1.4716 -2.1849 -1.4081
H -0.3581 1.1803 1.8448
H 0.8024 2.3246 -0.0082
N 1.1357 -0.3509 0.2701
H -0.6255 2.1474 -1.0380
C -0.7809 1.0881 0.8413
H -0.7627 -0.3746 -0.7247
C -0.2851 2.2542 -0.0056
F 1.8710 -1.2934 -2.3263
H -0.7022 -1.0579 0.8951
C 1.6790 -1.6566 -0.0009
H -2.6704 0.2966 1.5653
H -0.6698 3.1997 0.3755
H -2.6507 2.0484 1.3579
H -2.7498 0.9973 -0.0524